# Bond strengths (calculated, isolated molecules, 298.15 K, from a machine-learned potential, ±0.5 kcal/mol)

## Nc1ccc(C2=CC(=O)OC2=O)cc1

bond: radicals formed, bond dissociation enthalpy (kcal/mol)
C-C: Nc1cc[c]cc1 + O=C1[C]=CC(=O)O1, 129.8
C-H: Nc1ccc(C2=[C]C(=O)OC2=O)cc1 + [H], 118.3
C-H: Nc1[c]cc(C2=CC(=O)OC2=O)cc1 + [H], 113.7
C-H: Nc1c[c]c(C2=CC(=O)OC2=O)cc1 + [H], 112.3
C-N: [NH2] + O=C1C=C(c2cc[c]cc2)C(=O)O1, 106.5
N-H: [NH]c1ccc(C2=CC(=O)OC2=O)cc1 + [H], 91.7

## O=C(O)CC1=CC(=O)OC1=O

C-H: O=C(O)CC1=[C]C(=O)OC1=O + [H], 119.8
O-H: [O]C(=O)CC1=CC(=O)OC1=O + [H], 112.1
C-O: O=[C]CC1=CC(=O)OC1=O + [OH], 110.6
C-C: [CH2]C(=O)O + O=C1[C]=CC(=O)O1, 107.1
C-H: O=C(O)[CH]C1=CC(=O)OC1=O + [H], 84.3
C-C: O=[C]O + [CH2]C1=CC(=O)OC1=O, 77.1

## O=C1C=C(C(=O)O)C(=O)O1

C-H: O=C1[C]=C(C(=O)O)C(=O)O1 + [H], 121.3
O-H: [O]C(=O)C1=CC(=O)OC1=O + [H], 113.3
C-C: O=C1[C]=CC(=O)O1 + O=[C]O, 107.4
C-O: O=[C]C1=CC(=O)OC1=O + [OH], 99.4